Reaction thermochemistry (computed, isolated molecules, 298.15 K, machine-learned potential, ±2 kJ/mol)

| reaction | type | ΔH (kJ/mol) | Gibbs energy of reaction (kJ/mol) |
| --- | --- | --- | --- |
| CC(=O)CNCBr + O (water) -> CC(O)(O)CNCBr | hydration of the carbonyl group | -27.5 | 24.6 |
| CC(=O)CNCBr + ClCl (chlorine) -> O=C(CCl)CNCBr + Cl (hydrogen chloride) | chlorination of a saturated carbon | -101.2 | -98.0 |
| CC(=O)CNCBr + CO (methanol) -> COC(C)(O)CNCBr | addition of methanol to the carbonyl group | -39.3 | 19.0 |
| CC(=O)CNCBr + Cl (hydrogen chloride) -> CC(=O)CNCCl + Br (hydrogen bromide) | exchange of bromine for chlorine | 11.5 | 11.1 |
| CC(=O)CNCBr + [H][H] (hydrogen) -> CC(O)CNCBr | hydrogenation of the C=O bond | -60.5 | -21.1 |
| CC(=O)CNCBr + ClCl (chlorine) -> CC(=O)C(Cl)NCBr + Cl (hydrogen chloride) | chlorination of a saturated carbon | -122.2 | -119.3 |
| CC(=O)CNCBr + C#N (hydrogen cyanide) -> CC(O)(C#N)CNCBr | addition of hydrogen cyanide to the carbonyl group | -39.3 | 9.4 |
| CC(=O)CNCBr + N (ammonia) -> CC(=O)CNCN + Br (hydrogen bromide) | exchange of bromine for amino | 29.2 | 33.7 |